Effects of one substituent, calculated (isolated molecules, 298.15 K, ±0.03 eV)

Bond dissociation enthalpy

| substituent | molecule | product | bond dissociation enthalpy (eV) |
| --- | --- | --- | --- |
| silyl | O=C(OC[SiH3])OCCCO | O=[C]OC[SiH3] + [O]CCCO | 4.525 |
| fluoro | O=C(OCF)OCCCO | O=[C]OCF + [O]CCCO | 4.543 |
| H | COC(=O)OCCCO | CO[C]=O + [O]CCCO | 4.545 |
| 4-chlorophenyl | O=C(OCCCO)OCc1ccc(Cl)cc1 | O=[C]OCc1ccc(Cl)cc1 + [O]CCCO | 4.568 |
| cyanomethyl | N#CCCOC(=O)OCCCO | N#CCCO[C]=O + [O]CCCO | 4.583 |

| substituent | molecule | product | bond dissociation enthalpy (eV) |
| --- | --- | --- | --- |
| ethyl | CCc1cccc(NC(=O)CC(C)=O)c1 | CCc1c[c]cc(NC(=O)CC(C)=O)c1 + [H] | 4.879 |
| isopropyl | CC(=O)CC(=O)Nc1cccc(C(C)C)c1 | CC(=O)CC(=O)Nc1c[c]cc(C(C)C)c1 + [H] | 4.882 |
| chloro | CC(=O)CC(=O)Nc1cccc(Cl)c1 | CC(=O)CC(=O)Nc1c[c]cc(Cl)c1 + [H] | 4.889 |
| carbamoyl | CC(=O)CC(=O)Nc1cccc(C(N)=O)c1 | CC(=O)CC(=O)Nc1c[c]cc(C(N)=O)c1 + [H] | 4.897 |
| nitro | CC(=O)CC(=O)Nc1cccc([N+](=O)[O-])c1 | CC(=O)CC(=O)Nc1c[c]cc([N+](=O)[O-])c1 + [H] | 4.913 |

Exchange of bromine for chlorine with Cl

| substituent | molecule | product | reaction enthalpy (eV) |
| --- | --- | --- | --- |
| dimethylamino | CC(=O)NC(Br)CN(C)C | CC(=O)NC(Cl)CN(C)C + Br | 0.079 |
| H | CC(=O)NC(C)Br | CC(=O)NC(C)Cl + Br | 0.083 |
| trimethylsilyl | CC(=O)NC(Br)C[Si](C)(C)C | CC(=O)NC(Cl)C[Si](C)(C)C + Br | 0.083 |
| methyl | CCC(Br)NC(C)=O | CCC(Cl)NC(C)=O + Br | 0.084 |
| methylsulfonyl | CC(=O)NC(Br)CS(C)(=O)=O | CC(=O)NC(Cl)CS(C)(=O)=O + Br | 0.086 |